**Tautomers (computed, gas phase, 298.15 K, ±0.02 eV)**

tautomer A	tautomer B	ΔH (A to B) (eV)	ΔG (A to B) (eV)
CC(=O)Oc1ccc(C(=O)O)o1	C=C(O)Oc1ccc(C(=O)O)o1	1.146	1.161
NC1CC(Cl)C(=O)O1	NC1CC(Cl)=C(O)O1	0.997	0.969